Conformers of O/N=C(\NO)c1cc(/C(C#CCl)=N\c2oncc2Cl)ccc1S (calculated, isolated molecules, atoms numbered as in the SMILES, hydrogens last, from a machine-learned potential, ±0.004 eV)

| conformer | shape | relative energy (eV) |
| --- | --- | --- |
| 1 | H24-O1-N2-C3 -179°; N2-C3-N4-O5 141°; C3-N4-O5-H26 123°; N2-C3-C6-C7 123°; C7-C8-C9-C10 -151°; hydrogen bond O5-H···N16 1.99 Å | 0.000 |
| 2 | H24-O1-N2-C3 174°; N2-C3-N4-O5 -144°; C3-N4-O5-H26 -107°; N2-C3-C6-C7 44°; C7-C8-C9-C10 142° | 0.088 |
| 3 | H24-O1-N2-C3 175°; N2-C3-N4-O5 -141°; C3-N4-O5-H26 -112°; N2-C3-C6-C7 43°; C7-C8-C9-C10 142° | 0.104 |
| 4 | H24-O1-N2-C3 -171°; N2-C3-N4-O5 139°; C3-N4-O5-H26 124°; N2-C3-C6-C7 -131°; C7-C8-C9-C10 128°; hydrogen bond O5-H···N16 2.19 Å | 0.181 |